## Calculated geometry and vibrations of FC(F)(F)c1cc(Cc2ccccc2)on1, C11H8F3NO (isolated molecules, Å, at the energy minimum)

Harmonic vibrations (cm^-1): 14, 21, 39, 45, 108, 139, 223, 233, 301, 331, 362, 410, 418, 420, 489, 559, 586, 599, 627, 635, 701, 714, 736, 759, 794, 817, 836, 860, 933, 942, 966, 989, 990, 1009, 1017, 1020, 1050, 1102, 1113, 1174, 1188, 1200, 1200, 1208, 1231, 1236, 1280, 1333, 1364, 1379, 1480, 1490, 1497, 1536, 1539, 1635, 1646, 1656, 3050, 3094, 3174, 3175, 3189, 3200, 3210, 3287
Zero-point energy: 451.9 kJ/mol
Entropy at 298.15 K (vibrations below 60 cm^-1 counted as 60): 483.5 J/(mol K)
Rotational constants (GHz): 1.063, 0.260, 0.235

24
C11H8F3NO
C -0.246 -0.620 1.407
N 2.633 2.058 -1.158
C -0.172 -1.963 1.041
O 2.480 1.544 0.119
C 1.581 1.646 -1.813
F 0.323 2.817 -3.388
H 0.883 1.006 2.239
H -1.257 -3.765 0.627
C -2.571 -2.148 1.143
C 1.333 0.837 0.184
C 1.003 0.214 1.497
C -1.496 -0.050 1.641
C -2.654 -0.809 1.510
H -3.617 -0.357 1.696
C 1.391 2.024 -3.248
F 1.168 0.934 -3.990
C -1.327 -2.724 0.910
F 2.441 2.657 -3.749
C 0.708 0.861 -1.018
H 1.850 -0.395 1.817
H -3.470 -2.739 1.042
H 0.796 -2.413 0.858
H -0.218 0.393 -1.294
H -1.562 0.992 1.927